Bond dissociation enthalpies (calculated, isolated molecules, 298.15 K, some bonds left out, ±2 kJ/mol):

**CSCC(=O)N(C)CN**

bond	radicals formed	bond dissociation enthalpy (kJ/mol)
C-S	[CH3] (methyl radical) + CN(CN)C(=O)C[S]	316.6
C-S	C[S] + [CH2]C(=O)N(C)CN	296.5
C-C	[CH2]SC + CN([C]=O)CN	330.0
C-N	CSC[C]=O + C[N]CN	384.4
C-N	CSCC(=O)[N]CN + [CH3] (methyl radical)	375.7
C-N	C[N]C(=O)CSC + [CH2]N	360.8
C-N	[CH2]N(C)C(=O)CSC + [NH2] (amino radical)	345.3
C-H	[CH2]SCC(=O)N(C)CN + [H] (hydrogen atom)	395.5
C-H	CS[CH]C(=O)N(C)CN + [H] (hydrogen atom)	371.0
C-H	[CH2]N(CN)C(=O)CSC + [H] (hydrogen atom)	388.9
C-H	CSCC(=O)N(C)[CH]N + [H] (hydrogen atom)	387.2
N-H	CSCC(=O)N(C)C[NH] + [H] (hydrogen atom)	428.0

**COCCc1cccc(CN)c1**

bond	radicals formed	bond dissociation enthalpy (kJ/mol)
C-O	[CH3] (methyl radical) + NCc1cccc(CC[O])c1	350.3
C-O	C[O] (methoxy radical) + [CH2]Cc1cccc(CN)c1	361.7
C-C	[CH2]OC + [CH2]c1cccc(CN)c1	312.5
C-C	[CH2]COC + NCc1c[c]ccc1	433.1
C-C	COCCc1c[c]ccc1 + [CH2]N	397.7
C-N	[CH2]c1cccc(CCOC)c1 + [NH2] (amino radical)	305.7
C-H	[CH2]OCCc1cccc(CN)c1 + [H] (hydrogen atom)	403.7
C-H	CO[CH]Cc1cccc(CN)c1 + [H] (hydrogen atom)	398.8
C-H	COC[CH]c1cccc(CN)c1 + [H] (hydrogen atom)	373.2
C-H	COCCc1[c]ccc(CN)c1 + [H] (hydrogen atom)	471.4
C-H	COCCc1c[c]cc(CN)c1 + [H] (hydrogen atom)	470.3
C-H	COCCc1cc[c]c(CN)c1 + [H] (hydrogen atom)	471.5
C-H	COCCc1cccc([CH]N)c1 + [H] (hydrogen atom)	335.3
N-H	COCCc1cccc(C[NH])c1 + [H] (hydrogen atom)	419.8
C-H	COCCc1[c]c(CN)ccc1 + [H] (hydrogen atom)	470.4

**O=C(O)CC1C=C1OC(F)(F)F**

bond	radicals formed	bond dissociation enthalpy (kJ/mol)
C-O	O=[C]CC1C=C1OC(F)(F)F + [OH] (hydroxyl radical)	457.9
C-C	O=[C]O + [CH2]C1C=C1OC(F)(F)F	372.9
C-C	[CH2]C(=O)O + FC(F)(F)OC1=C[CH]1	340.7
C-O	O=C(O)CC1[C]=C1 + [O]C(F)(F)F	433.3
C-F	O=C(O)CC1C=C1O[C](F)F + [F] (fluorine atom)	535.3
O-H	[O]C(=O)CC1C=C1OC(F)(F)F + [H] (hydrogen atom)	459.6
C-H	O=C(O)[CH]C1C=C1OC(F)(F)F + [H] (hydrogen atom)	382.1
C-H	O=C(O)C[C]1C=C1OC(F)(F)F + [H] (hydrogen atom)	412.4
C-H	O=C(O)CC1[C]=C1OC(F)(F)F + [H] (hydrogen atom)	477.3

**O=CN1CCOC(CO)C1**

bond	radicals formed	bond dissociation enthalpy (kJ/mol)
C-N	[CH]=O (formyl radical) + OCC1C[N]CCO1	391.4
C-C	O=CN1C[CH]OCC1 + [CH2]O	365.1
C-O	[CH2]C1CN(C=O)CCO1 + [OH] (hydroxyl radical)	401.0
C-H	O=[C]N1CCOC(CO)C1 + [H] (hydrogen atom)	395.3
C-H	O=CN1[CH]COC(CO)C1 + [H] (hydrogen atom)	395.4
C-H	O=CN1C[CH]OC(CO)C1 + [H] (hydrogen atom)	409.7
C-H	O=CN1CCO[C](CO)C1 + [H] (hydrogen atom)	405.4
C-H	O=CN1CCOC([CH]O)C1 + [H] (hydrogen atom)	398.3
O-H	[O]CC1CN(C=O)CCO1 + [H] (hydrogen atom)	445.5
C-H	O=CN1[CH]C(CO)OCC1 + [H] (hydrogen atom)	393.8

**COC(=O)COC(=O)C(O)S**

bond	radicals formed	bond dissociation enthalpy (kJ/mol)
C-O	[CH3] (methyl radical) + [O]C(=O)COC(=O)C(O)S	378.8
C-O	C[O] (methoxy radical) + O=[C]COC(=O)C(O)S	422.4
C-C	CO[C]=O + [CH2]OC(=O)C(O)S	382.9
C-O	COC(=O)C[O] + O=[C]C(O)S	430.9
C-C	COC(=O)CO[C]=O + O[CH]S	363.2
C-O	COC(=O)COC(=O)[CH]S + [OH] (hydroxyl radical)	335.8
C-S	COC(=O)COC(=O)[CH]O + [SH] (sulfanyl radical)	247.9
C-H	[CH2]OC(=O)COC(=O)C(O)S + [H] (hydrogen atom)	420.8
C-H	COC(=O)[CH]OC(=O)C(O)S + [H] (hydrogen atom)	396.3
C-H	COC(=O)COC(=O)[C](O)S + [H] (hydrogen atom)	344.7
O-H	COC(=O)COC(=O)C([O])S + [H] (hydrogen atom)	447.3
S-H	COC(=O)COC(=O)C(O)[S] + [H] (hydrogen atom)	371.4

**CC(C)N1CCOC(C#N)C1**

bond	radicals formed	bond dissociation enthalpy (kJ/mol)
C-C	[CH3] (methyl radical) + C[CH]N1CCOC(C#N)C1	344.8
C-N	C[CH]C (isopropyl radical) + N#CC1C[N]CCO1	335.5
C-C	CC(C)N1C[CH]OCC1 + [C]#N	482.2
C-H	[CH2]C(C)N1CCOC(C#N)C1 + [H] (hydrogen atom)	424.7
C-H	C[C](C)N1CCOC(C#N)C1 + [H] (hydrogen atom)	387.1
C-H	CC(C)N1[CH]COC(C#N)C1 + [H] (hydrogen atom)	386.6
C-H	CC(C)N1C[CH]OC(C#N)C1 + [H] (hydrogen atom)	412.2
C-H	CC(C)N1[CH]C(C#N)OCC1 + [H] (hydrogen atom)	382.0

**Fc1cccnn1**

bond	radicals formed	bond dissociation enthalpy (kJ/mol)
C-F	[F] (fluorine atom) + [c]1cccnn1	524.6
C-H	Fc1[c]ccnn1 + [H] (hydrogen atom)	473.4
C-H	Fc1c[c]cnn1 + [H] (hydrogen atom)	469.3
C-H	Fc1cc[c]nn1 + [H] (hydrogen atom)	460.8

**CC(=O)Cc1cccs1 (2-(2-oxopropyl)thiophene)**

bond	radicals formed	bond dissociation enthalpy (kJ/mol)
C-C	[CH3] (methyl radical) + O=[C]Cc1cccs1	356.3
C-C	C[C]=O (acetyl radical) + [CH2]c1cccs1	285.1
C-C	[CH2]C(C)=O + [c]1cccs1	425.1
C-H	[CH2]C(=O)Cc1cccs1 + [H] (hydrogen atom)	402.1
C-H	CC(=O)[CH]c1cccs1 + [H] (hydrogen atom)	333.6
C-H	CC(=O)Cc1[c]ccs1 + [H] (hydrogen atom)	482.9
C-H	CC(=O)Cc1c[c]cs1 + [H] (hydrogen atom)	483.1
C-H	CC(=O)Cc1cc[c]s1 + [H] (hydrogen atom)	492.5